Calculated bond dissociation enthalpies (isolated molecules, 298.15 K, machine-learned potential, ±0.6 kcal/mol)

COC(=O)c1ccccc1CO

| bond | radicals formed | bond dissociation enthalpy (kcal/mol) |
| --- | --- | --- |
| C-H | COC(=O)c1ccccc1[CH]O + [H] | 79.7 |
| C-O | [CH2]c1ccccc1C(=O)OC + [OH] | 84.2 |
| C-O | [CH3] + [O]C(=O)c1ccccc1CO | 88.7 |
| C-H | [CH2]OC(=O)c1ccccc1CO + [H] | 99.5 |
| C-O | C[O] + O=[C]c1ccccc1CO | 100.7 |
| C-C | COC(=O)c1[c]cccc1 + [CH2]O | 100.8 |
| O-H | COC(=O)c1ccccc1C[O] + [H] | 106.4 |
| C-C | CO[C]=O + OCc1[c]cccc1 | 108.5 |
| C-H | COC(=O)c1cc[c]cc1CO + [H] | 112.7 |
| C-H | COC(=O)c1ccc[c]c1CO + [H] | 113.1 |
| C-H | COC(=O)c1c[c]ccc1CO + [H] | 113.2 |
| C-H | COC(=O)c1[c]cccc1CO + [H] | 113.2 |

C=CCCc1cccc(-c2ccccc2)c1

| bond | radicals formed | bond dissociation enthalpy (kcal/mol) |
| --- | --- | --- |
| C-C | [CH2]C=C + [CH2]c1cccc(-c2ccccc2)c1 | 63.0 |
| C-H | C=C[CH]Cc1cccc(-c2ccccc2)c1 + [H] | 85.7 |
| C-H | C=CC[CH]c1cccc(-c2ccccc2)c1 + [H] | 88.4 |
| C-C | [CH]=C + [CH2]Cc1cccc(-c2ccccc2)c1 | 100.8 |
| C-C | [CH2]CC=C + [c]1cccc(-c2ccccc2)c1 | 103.1 |
| C-H | C=[C]CCc1cccc(-c2ccccc2)c1 + [H] | 107.5 |
| C-H | [CH]=CCCc1cccc(-c2ccccc2)c1 + [H] | 111.0 |
| C-H | C=CCCc1[c]c(-c2ccccc2)ccc1 + [H] | 112.4 |
| C-H | C=CCCc1c[c]cc(-c2ccccc2)c1 + [H] | 112.4 |
| C-H | C=CCCc1cccc(-c2c[c]ccc2)c1 + [H] | 112.5 |
| C-H | C=CCCc1cccc(-c2[c]cccc2)c1 + [H] | 112.6 |
| C-H | C=CCCc1[c]ccc(-c2ccccc2)c1 + [H] | 112.8 |
| C-H | C=CCCc1cc[c]c(-c2ccccc2)c1 + [H] | 112.8 |
| C-H | C=CCCc1cccc(-c2cc[c]cc2)c1 + [H] | 112.9 |
| C-C | C=CCCc1c[c]ccc1 + [c]1ccccc1 | 117.9 |

O=C(O)c1cnc2c(n1)CCCCC2

| bond | radicals formed | bond dissociation enthalpy (kcal/mol) |
| --- | --- | --- |
| C-H | O=C(O)c1cnc2c(n1)CCCC[CH]2 + [H] | 87.1 |
| C-H | O=C(O)c1cnc2c(n1)[CH]CCCC2 + [H] | 87.9 |
| C-H | O=C(O)c1cnc2c(n1)CCC[CH]C2 + [H] | 95.8 |
| C-H | O=C(O)c1cnc2c(n1)C[CH]CCC2 + [H] | 95.9 |
| C-H | O=C(O)c1cnc2c(n1)CC[CH]CC2 + [H] | 96.4 |
| C-C | O=[C]O + [c]1cnc2c(n1)CCCCC2 | 99.3 |
| C-H | O=C(O)c1[c]nc2c(n1)CCCCC2 + [H] | 107.5 |
| C-O | O=[C]c1cnc2c(n1)CCCCC2 + [OH] | 109.2 |
| O-H | [O]C(=O)c1cnc2c(n1)CCCCC2 + [H] | 109.4 |

CS(=O)(=O)C#[N+][O-]

| bond | radicals formed | bond dissociation enthalpy (kcal/mol) |
| --- | --- | --- |
| C-S | C[S](=O)=O + [C]#[N+][O-] | 64.9 |
| C-S | [CH3] + O=[S](=O)C#[N+][O-] | 74.1 |
| C-H | [CH2]S(=O)(=O)C#[N+][O-] + [H] | 104.8 |

COCOC(=O)C(O)C(=O)OC

| bond | radicals formed | bond dissociation enthalpy (kcal/mol) |
| --- | --- | --- |
| C-C | COCO[C]=O + COC(=O)[CH]O | 73.5 |
| C-C | COCOC(=O)[CH]O + CO[C]=O | 74.7 |
| C-H | COCOC(=O)[C](O)C(=O)OC + [H] | 82.3 |
| C-O | [CH3] + COC(=O)C(O)C(=O)OC[O] | 83.6 |
| C-O | COCOC(=O)C(O)C([O])=O + [CH3] | 89.4 |
| C-O | C[O] + [CH2]OC(=O)C(O)C(=O)OC | 90.0 |
| C-O | COCOC(=O)[CH]C(=O)OC + [OH] | 90.8 |
| C-O | [CH2]OC + COC(=O)C(O)C([O])=O | 91.5 |
| C-O | COC[O] + COC(=O)C(O)[C]=O | 96.8 |
| C-H | CO[CH]OC(=O)C(O)C(=O)OC + [H] | 98.9 |
| C-H | [CH2]OCOC(=O)C(O)C(=O)OC + [H] | 98.9 |
| C-O | COCOC(=O)C(O)[C]=O + C[O] | 99.6 |
| C-H | [CH2]OC(=O)C(O)C(=O)OCOC + [H] | 100.0 |
| O-H | COCOC(=O)C([O])C(=O)OC + [H] | 111.3 |

C=CC(OCC=Cc1ccco1)C(=O)O

| bond | radicals formed | bond dissociation enthalpy (kcal/mol) |
| --- | --- | --- |
| C-O | C=C[CH]C(=O)O + [O]CC=Cc1ccco1 | 64.7 |
| C-O | C=CC([O])C(=O)O + [CH2]C=Cc1ccco1 | 65.6 |
| C-C | C=C[CH]OCC=Cc1ccco1 + O=[C]O | 70.8 |
| C-H | C=CC(O[CH]C=Cc1ccco1)C(=O)O + [H] | 78.0 |
| C-H | C=C[C](OCC=Cc1ccco1)C(=O)O + [H] | 78.1 |
| C-C | [CH]=C + O=C(O)[CH]OCC=Cc1ccco1 | 88.2 |
| C-C | [CH2]OC(C=C)C(=O)O + [CH]=Cc1ccco1 | 100.7 |
| C-H | C=CC(OCC=[C]c1ccco1)C(=O)O + [H] | 104.4 |
| C-O | C=CC([C]=O)OCC=Cc1ccco1 + [OH] | 107.7 |
| O-H | C=CC(OCC=Cc1ccco1)C([O])=O + [H] | 110.0 |
| C-H | C=CC(OC[C]=Cc1ccco1)C(=O)O + [H] | 110.1 |
| C-H | C=[C]C(OCC=Cc1ccco1)C(=O)O + [H] | 110.5 |
| C-H | [CH]=CC(OCC=Cc1ccco1)C(=O)O + [H] | 111.7 |
| C-H | C=CC(OCC=Cc1[c]cco1)C(=O)O + [H] | 119.4 |
| C-H | C=CC(OCC=Cc1c[c]co1)C(=O)O + [H] | 119.5 |
| C-H | C=CC(OCC=Cc1cc[c]o1)C(=O)O + [H] | 119.9 |
| C-C | [CH]=CCOC(C=C)C(=O)O + [c]1ccco1 | 127.2 |

CS(=O)(=O)c1ccnc(C2CC2)c1

| bond | radicals formed | bond dissociation enthalpy (kcal/mol) |
| --- | --- | --- |
| C-S | [CH3] + O=[S](=O)c1ccnc(C2CC2)c1 | 72.0 |
| C-S | C[S](=O)=O + [c]1ccnc(C2CC2)c1 | 80.6 |
| C-H | CS(=O)(=O)c1ccnc([C]2CC2)c1 + [H] | 101.2 |
| C-H | [CH2]S(=O)(=O)c1ccnc(C2CC2)c1 + [H] | 104.5 |
| C-H | CS(=O)(=O)c1c[c]nc(C2CC2)c1 + [H] | 107.5 |
| C-H | CS(=O)(=O)c1ccnc(C2[CH]C2)c1 + [H] | 110.1 |
| C-C | CS(=O)(=O)c1c[c]ncc1 + [CH]1CC1 | 112.0 |
| C-H | CS(=O)(=O)c1[c]c(C2CC2)ncc1 + [H] | 114.5 |
| C-H | CS(=O)(=O)c1[c]cnc(C2CC2)c1 + [H] | 115.4 |